# Conformers of CC/C=C(\C)C(C)=O, calculated (isolated molecules, atoms numbered as in the SMILES, hydrogens last, machine-learned potential, ±0.4 kJ/mol)

conformer,shape,energy above the lowest (kJ/mol)
1,C1-C2-C3-C4 -104°; C3-C4-C6-C7 0°,0.0
2,C1-C2-C3-C4 -116°; C3-C4-C6-C7 176°,8.6
3,C1-C2-C3-C4 -107°; C3-C4-C6-C7 -174°,8.8